**Isomers, computed (isolated molecules, 298.15 K)**

C6H8F2OS (±0.8 kJ/mol):

| isomer | enthalpy above the lowest of these (kJ/mol) |
| --- | --- |
| C=C(CO/C=C\S)C(F)F | 0 |
| C=C(CO/C=C/S)C(F)F | 6 |

C16H27N4OPS (±4 kJ/mol):

| isomer | enthalpy above the lowest of these (kJ/mol) |
| --- | --- |
| CP(C)c1csnc1NC(=O)N[C@@H]1CCN[C@@H]2CCCC[C@@H]2C1 | 0 |
| CN(c1nncs1)[C@H]1C[C@@H](C(=O)N[C@@H]2CCCC[C@@H]2P(C)C)C1 | 171 |

C8H10F3NO (±1 kJ/mol):

| isomer | enthalpy above the lowest of these (kJ/mol) |
| --- | --- |
| N#CC[C@@H]1CC[C@@H](OC(F)(F)F)C1 | 0 |
| N#CC[C@@H]1CC[C@H](OC(F)(F)F)C1 | 2 |

C16H20FN3O4 (±1.4 kJ/mol):

| isomer | enthalpy above the lowest of these (kJ/mol) |
| --- | --- |
| OCCO/N=C/c1ccnc(/C=N/[C@@H]2CCC[C@H]3OCO[C@@H]23)c1F | 0 |
| OCCO/N=C/c1ccnc(/C=N/[C@@H]2CCC[C@@H]3OCO[C@H]32)c1F | 4 |
| OCCO/N=C/c1ccnc(/C=N\[C@@H]2CCC[C@@H]3OCO[C@@H]32)c1F | 17 |
| OCCO/N=C/c1ccnc(/C=N\[C@@H]2CCC[C@@H]3OCO[C@H]32)c1F | 21 |

C9H14O3S (±1 kJ/mol):

| isomer | enthalpy above the lowest of these (kJ/mol) |
| --- | --- |
| C1C[C@@H]2OCO[C@H]3CCS[C@@]23CO1 | 0 |
| C1C[C@@H]2OCO[C@@H]3CCS[C@@]23CO1 | 7 |
| C1C[C@@H]2OCO[C@@H]3CCS[C@]23CO1 | 18 |
| C1C[C@@H]2OCO[C@H]3CCS[C@]23CO1 | 96 |

C9H15NSi (±2 kJ/mol):

| isomer | enthalpy above the lowest of these (kJ/mol) |
| --- | --- |
| C[Si](C)(C)[C@@H]1CCC=C1C#N | 0 |
| C[Si](C)(C)/C=C(\C#N)C1CC1 | 96 |
| C[Si](C)(C)/C(=C\C#N)C1CC1 | 97 |
| C=C[C@@H](CC#N)C[C@H]([SiH3])C=C | 208 |

C11H24OSi (±1 kJ/mol):

| isomer | enthalpy above the lowest of these (kJ/mol) |
| --- | --- |
| CC(C)[C@@H]1CCCO[C@H]1[Si](C)(C)C | 0 |
| CC(C)[C@@H]1CCCO[C@@H]1[Si](C)(C)C | 10 |

C10H17BrO4S (±1.1 kJ/mol):

| isomer | enthalpy above the lowest of these (kJ/mol) |
| --- | --- |
| C=C[C@@]1(O[C@@](C)(Br)S(C)(=O)=O)CCCCO1 | 0 |
| C=C[C@@]1(O[C@](C)(Br)S(C)(=O)=O)CCCCO1 | 2 |